Bond lengths and angles of O=C(O)C(=O)/C=C\[C@H](O)C(=O)O, computed (gas phase, atoms numbered as in the SMILES, hydrogens last)

{"bond": "O1=C2", "length_angstrom": 1.198}
{"bond": "C2-O3", "length_angstrom": 1.329}
{"bond": "C2-C4", "length_angstrom": 1.540}
{"bond": "C4=O5", "length_angstrom": 1.219}
{"bond": "C4-C6", "length_angstrom": 1.463}
{"bond": "C6=C7", "length_angstrom": 1.341}
{"bond": "C7-C8", "length_angstrom": 1.502}
{"bond": "C8-O9", "length_angstrom": 1.402}
{"bond": "C8-C10", "length_angstrom": 1.522}
{"bond": "C10=O11", "length_angstrom": 1.204}
{"bond": "C10-O12", "length_angstrom": 1.333}
{"bond": "O3-H13", "length_angstrom": 0.972}
{"bond": "C6-H14", "length_angstrom": 1.080}
{"bond": "C7-H15", "length_angstrom": 1.083}
{"bond": "C8-H16", "length_angstrom": 1.091}
{"bond": "O9-H17", "length_angstrom": 0.966}
{"bond": "O12-H18", "length_angstrom": 0.966}

{"angle": "O1-C2-O3", "value_degrees": 124.2}
{"angle": "O1-C2-C4", "value_degrees": 123.3}
{"angle": "O3-C2-C4", "value_degrees": 112.5}
{"angle": "C2-C4-O5", "value_degrees": 117.3}
{"angle": "C2-C4-C6", "value_degrees": 116.1}
{"angle": "O5-C4-C6", "value_degrees": 126.6}
{"angle": "C4-C6-C7", "value_degrees": 124.6}
{"angle": "C6-C7-C8", "value_degrees": 127.7}
{"angle": "C7-C8-O9", "value_degrees": 109.1}
{"angle": "C7-C8-C10", "value_degrees": 110.8}
{"angle": "O9-C8-C10", "value_degrees": 109.1}
{"angle": "C8-C10-O11", "value_degrees": 122.3}
{"angle": "C8-C10-O12", "value_degrees": 113.4}
{"angle": "O11-C10-O12", "value_degrees": 124.4}